Geometry and vibrations (calculated, gas phase, Å, at the energy minimum)

**COC(=O)c1ccc(C(C)=O)c(NN)n1, C9H11N3O3**

26
COC(=O)c1ccc(C(C)=O)c(NN)n1
H 0.9437 -3.1289 -0.1433
H -0.9381 2.3786 -1.4725
H -1.0363 1.9501 -3.7361
C -0.4821 0.2698 1.0937
H -0.2755 -0.3839 5.0533
H -1.5258 2.1354 0.9478
C 0.1577 0.5422 -1.5501
O 1.1889 -0.1805 -3.5468
C 0.5194 0.6697 -2.9747
H 0.4409 2.7975 -3.2872
C 0.5722 -0.5757 -0.7579
N 1.3146 -1.5717 -1.2811
H -0.3719 -2.1416 4.7479
H 1.5885 -1.5160 -2.2476
C -0.6037 1.5159 -0.9151
C -0.8386 0.1299 2.5461
H -1.8256 -1.1121 4.6052
C 0.0512 1.8849 -3.7371
H 0.4092 1.8019 -4.7577
N 1.7596 -2.6649 -0.5274
H 2.2580 -2.3023 0.2782
C -0.7492 -1.1659 4.4657
N 0.2485 -0.6923 0.5373
O -0.4186 -1.0150 3.0807
O -1.4479 0.9773 3.1530
C -0.9389 1.3976 0.4259

Vibrational wavenumbers, cm⁻¹: 28, 54, 69, 82, 110, 133, 158, 162, 180, 208, 212, 240, 264, 294, 343, 376, 447, 456, 490, 555, 564, 602, 618, 649, 663, 768, 782, 807, 815, 861, 948, 974, 985, 1006, 1044, 1050, 1073, 1136, 1177, 1185, 1206, 1227, 1276, 1296, 1332, 1362, 1370, 1394, 1418, 1476, 1480, 1491, 1491, 1497, 1507, 1552, 1623, 1640, 1704, 1712, 1775, 3050, 3066, 3123, 3147, 3168, 3182, 3207, 3239, 3466, 3533, 3604
Zero-point energy: 5.529 eV
Entropy at 298.15 K (vibrations below 60 cm^-1 counted as 60): 515.0 J/(mol K)
Rotational constants (GHz): 1.161, 0.356, 0.274

**COC(=O)c1ccc2cc(C3CC3)oc2c1, C13H12O3**

28
COC(=O)c1ccc2cc(C3CC3)oc2c1
H 0.4803 -0.5605 -1.8646
H 0.5853 4.0316 -0.9702
H 0.7169 -5.4809 -1.9994
C -0.0875 0.3541 0.0142
C -1.6023 4.2305 -0.7196
C 0.4803 -1.9216 -0.1946
C -0.1753 4.5609 -0.4178
H 0.4098 -3.0698 1.6144
O -0.3125 1.6421 -0.3809
C 0.3078 -0.6805 -0.8057
C 0.9046 -3.0454 -1.0646
C -0.3168 0.2196 1.3879
H -1.7905 3.4823 -1.4736
C 0.2616 -2.0922 1.1827
O 1.0263 -4.2030 -0.3933
O 1.1195 -2.9472 -2.2490
C 1.4358 -5.3086 -1.2029
H -1.2866 4.2433 1.4787
C -0.7079 1.5268 1.8392
H 0.0695 5.5728 -0.1355
C -0.6867 2.3291 0.7456
H -0.9679 1.8327 2.8372
H 2.4110 -5.1148 -1.6418
H 1.4787 -6.1594 -0.5328
H -2.3379 5.0160 -0.6452
H -0.2997 -1.1747 3.0404
C -0.1355 -1.0323 1.9819
C -0.9803 3.7492 0.5692

Vibrational wavenumbers, cm⁻¹: 38, 59, 73, 96, 116, 159, 161, 181, 250, 291, 294, 299, 360, 402, 451, 453, 512, 575, 595, 664, 686, 688, 754, 774, 792, 802, 820, 832, 834, 850, 903, 917, 921, 936, 976, 976, 1023, 1058, 1071, 1088, 1112, 1126, 1150, 1153, 1186, 1207, 1210, 1221, 1230, 1255, 1306, 1323, 1350, 1370, 1403, 1467, 1470, 1479, 1496, 1509, 1509, 1526, 1625, 1651, 1667, 1771, 3065, 3147, 3154, 3157, 3177, 3195, 3196, 3223, 3224, 3244, 3257, 3260
Zero-point energy: 6.063 eV
Entropy at 298.15 K (vibrations below 60 cm^-1 counted as 60): 491.1 J/(mol K)
Rotational constants (GHz): 1.668, 0.236, 0.211

**CNc1ncc2ccccc2c1P(C)C, C12H15N2P**

30
CNc1ncc2ccccc2c1P(C)C
H -2.7415 -0.9132 -0.9954
C 0.2090 -0.2263 -0.3625
H -2.2083 -0.6590 0.9450
H -1.4723 -2.5048 1.0275
C -2.0784 -1.3582 -1.7334
H 0.1848 -3.0848 0.8208
H 3.7294 -0.6023 -3.1100
H -2.5332 -2.2735 -2.1129
C -0.4086 0.5248 0.6772
H -1.9717 -0.6662 -2.5675
C 0.2478 1.6862 1.1645
H -3.1356 0.6990 2.7163
C 1.4324 0.2581 -0.8653
N 2.0881 -0.3395 -1.8982
N 2.0615 1.3695 -0.3859
H 0.2293 3.3417 2.5407
H -1.1226 -3.8263 -0.0978
C -0.3112 2.4669 2.2019
C -0.7532 -2.8832 0.3055
C 1.4836 2.0330 0.5811
H -1.9440 2.7128 3.5552
H 3.4599 1.0749 -2.6130
H 2.0087 2.9104 0.9467
C -1.6569 0.2025 1.2799
H 4.1410 -0.0741 -1.4671
C -1.5114 2.1212 2.7618
C 3.4287 0.0387 -2.2854
H 1.7279 -1.2288 -2.1977
P -0.4000 -1.7746 -1.1155
C -2.1836 0.9750 2.2836

Vibrational wavenumbers, cm⁻¹: 56, 66, 74, 97, 126, 137, 161, 169, 183, 197, 219, 246, 294, 350, 351, 390, 424, 434, 500, 532, 535, 547, 619, 666, 692, 719, 732, 763, 769, 803, 830, 858, 865, 896, 903, 935, 955, 965, 981, 1002, 1003, 1044, 1096, 1155, 1160, 1172, 1189, 1235, 1268, 1323, 1324, 1334, 1338, 1380, 1410, 1437, 1456, 1466, 1470, 1474, 1478, 1483, 1488, 1520, 1532, 1554, 1607, 1632, 1666, 3035, 3040, 3042, 3105, 3122, 3123, 3137, 3138, 3141, 3142, 3173, 3184, 3207, 3250, 3608
Zero-point energy: 6.707 eV
Entropy at 298.15 K (vibrations below 60 cm^-1 counted as 60): 514.5 J/(mol K)
Rotational constants (GHz): 0.694, 0.508, 0.319

**CC(C)C[C@@H]1OCC[C@@H](/C=C/[C@]2(Br)OCC[C@@H]2F)O1, C14H22BrFO3**

41
CC(C)C[C@@H]1OCC[C@@H](/C=C/[C@]2(Br)OCC[C@@H]2F)O1
H 5.2334 -0.5029 -0.6863
H 5.4914 0.3828 0.8244
O 3.0222 -1.5130 1.2524
O -1.5722 0.5119 1.0696
H -3.2262 1.7549 -0.3992
H -1.1874 3.3065 -3.0366
C -1.0307 -0.4475 1.9759
H -2.7651 2.5415 -3.2224
H -2.4474 3.5755 -1.8288
C -3.3567 -1.2569 1.7940
H -1.6951 -0.8660 -0.4369
Br 2.4093 -1.6219 -1.4919
C 0.3888 -0.8028 1.6577
H 3.3405 0.9797 -0.8178
H 0.6246 0.4339 -0.0247
H -3.3941 0.5501 -1.6709
H 0.8582 -1.5311 2.3093
H 4.7043 -2.4373 0.5051
C 4.4481 -1.5378 1.0627
H -1.0618 0.0424 2.9526
H -0.0262 1.0923 -3.1993
H -3.6530 -0.5378 2.5636
H -0.7847 1.9541 -0.9815
H -1.5744 0.2755 -3.4099
F 3.3012 1.3498 1.1561
C -2.6881 0.9901 -0.9625
C -0.8540 0.6234 -2.6664
H -1.6257 -2.4148 1.2678
C -2.0060 2.8337 -2.4941
C -2.3064 -0.0819 0.0263
C 3.4730 0.4445 0.1172
C -1.5189 1.6156 -1.7182
H -0.4562 -0.2504 -2.1513
O -3.5029 -0.6576 0.5109
C 1.0712 -0.2980 0.6341
H -1.8276 -2.1790 3.0000
C 4.8064 -0.2635 0.2832
H 4.8909 -1.5817 2.0528
H -4.0440 -2.0999 1.8276
C 2.4657 -0.6828 0.3258
C -1.9241 -1.6932 2.0294

Vibrational wavenumbers, cm⁻¹: 15, 39, 42, 60, 70, 83, 93, 100, 124, 128, 171, 186, 213, 231, 246, 252, 265, 295, 301, 315, 331, 358, 408, 414, 431, 479, 488, 513, 554, 635, 664, 702, 745, 785, 799, 810, 843, 867, 884, 892, 919, 927, 933, 959, 968, 982, 986, 991, 997, 1006, 1032, 1042, 1069, 1097, 1116, 1121, 1138, 1162, 1173, 1185, 1196, 1205, 1226, 1237, 1251, 1273, 1279, 1280, 1293, 1309, 1313, 1326, 1330, 1346, 1370, 1374, 1378, 1380, 1385, 1401, 1408, 1410, 1418, 1425, 1452, 1476, 1483, 1495, 1497, 1501, 1512, 1518, 1526, 1527, 1723, 2993, 3017, 3025, 3025, 3030, 3036, 3042, 3056, 3075, 3091, 3095, 3099, 3100, 3102, 3108, 3111, 3114, 3137, 3141, 3159, 3170, 3204
Zero-point energy: 9.491 eV
Entropy at 298.15 K (vibrations below 60 cm^-1 counted as 60): 616.0 J/(mol K)
Rotational constants (GHz): 0.416, 0.184, 0.161